**Conformers, computed (isolated molecules, atoms numbered as in the SMILES, hydrogens last, machine-learned potential, ±0.004 eV)**

C=C(CO/C=C\CF)S(C)(=O)=O:

| conformer | shape | energy above the lowest (eV) |
| --- | --- | --- |
| 1 | C1-C2-C3-O4 -121°; C2-C3-O4-C5 -112°; C3-O4-C5-C6 176°; C5-C6-C7-F8 -93°; C1-C2-S9-C10 100° | 0.000 |
| 2 | C1-C2-C3-O4 116°; C2-C3-O4-C5 -69°; C3-O4-C5-C6 164°; C5-C6-C7-F8 -108°; C1-C2-S9-C10 -109° | 0.002 |
| 3 | C1-C2-C3-O4 -119°; C2-C3-O4-C5 -162°; C3-O4-C5-C6 -159°; C5-C6-C7-F8 125°; C1-C2-S9-C10 106° | 0.048 |
| 4 | C1-C2-C3-O4 -116°; C2-C3-O4-C5 71°; C3-O4-C5-C6 -170°; C5-C6-C7-F8 -121°; C1-C2-S9-C10 111° | 0.053 |
| 5 | C1-C2-C3-O4 1°; C2-C3-O4-C5 79°; C3-O4-C5-C6 -162°; C5-C6-C7-F8 110°; C1-C2-S9-C10 105° | 0.059 |

C=C(CO/C=C/CF)SC:

| conformer | shape | energy above the lowest (eV) |
| --- | --- | --- |
| 1 | C1-C2-C3-O4 104°; C2-C3-O4-C5 178°; C3-O4-C5-C6 -1°; C5-C6-C7-F8 -111°; C1-C2-S9-C10 -146° | 0.000 |
| 2 | C1-C2-C3-O4 -12°; C2-C3-O4-C5 -82°; C3-O4-C5-C6 7°; C5-C6-C7-F8 111°; C1-C2-S9-C10 115° | 0.000 |
| 3 | C1-C2-C3-O4 -12°; C2-C3-O4-C5 -80°; C3-O4-C5-C6 4°; C5-C6-C7-F8 -112°; C1-C2-S9-C10 114° | 0.001 |
| 4 | C1-C2-C3-O4 -7°; C2-C3-O4-C5 -81°; C3-O4-C5-C6 6°; C5-C6-C7-F8 110°; C1-C2-S9-C10 -136° | 0.004 |
| 5 | C1-C2-C3-O4 137°; C2-C3-O4-C5 -73°; C3-O4-C5-C6 0°; C5-C6-C7-F8 2°; C1-C2-S9-C10 143° | 0.054 |

C=C(CO/C=C\CF)SC:

| conformer | shape | energy above the lowest (eV) |
| --- | --- | --- |
| 1 | C1-C2-C3-O4 -115°; C2-C3-O4-C5 65°; C3-O4-C5-C6 -163°; C5-C6-C7-F8 113°; C1-C2-S9-C10 140° | 0.000 |
| 2 | C1-C2-C3-O4 -8°; C2-C3-O4-C5 -77°; C3-O4-C5-C6 165°; C5-C6-C7-F8 -114°; C1-C2-S9-C10 116° | 0.021 |
| 3 | C1-C2-C3-O4 -124°; C2-C3-O4-C5 -175°; C3-O4-C5-C6 157°; C5-C6-C7-F8 -122°; C1-C2-S9-C10 -150° | 0.042 |
| 4 | C1-C2-C3-O4 107°; C2-C3-O4-C5 164°; C3-O4-C5-C6 -164°; C5-C6-C7-F8 109°; C1-C2-S9-C10 -146° | 0.053 |

C=C(CO/C=C/CF)c1ccc(C#N)cc1:

| conformer | shape | energy above the lowest (eV) |
| --- | --- | --- |
| 1 | C1-C2-C3-O4 127°; C2-C3-O4-C5 176°; C3-O4-C5-C6 2°; C5-C6-C7-F8 111°; C1-C2-C9-C10 151° | 0.000 |
| 2 | C1-C2-C3-O4 1°; C2-C3-O4-C5 179°; C3-O4-C5-C6 2°; C5-C6-C7-F8 113°; C1-C2-C9-C10 -140° | 0.020 |
| 3 | C1-C2-C3-O4 -13°; C2-C3-O4-C5 -79°; C3-O4-C5-C6 4°; C5-C6-C7-F8 -112°; C1-C2-C9-C10 -147° | 0.032 |
| 4 | C1-C2-C3-O4 -8°; C2-C3-O4-C5 -82°; C3-O4-C5-C6 7°; C5-C6-C7-F8 111°; C1-C2-C9-C10 -42° | 0.040 |
| 5 | C1-C2-C3-O4 -132°; C2-C3-O4-C5 65°; C3-O4-C5-C6 -157°; C5-C6-C7-F8 -113°; C1-C2-C9-C10 33° | 0.067 |

C=C(CO/C=C\CF)c1ccc(C#N)cc1:

| conformer | shape | energy above the lowest (eV) |
| --- | --- | --- |
| 1 | C1-C2-C3-O4 133°; C2-C3-O4-C5 -64°; C3-O4-C5-C6 141°; C5-C6-C7-F8 -122°; C1-C2-C9-C10 -34° | 0.000 |
| 2 | C1-C2-C3-O4 -133°; C2-C3-O4-C5 65°; C3-O4-C5-C6 -143°; C5-C6-C7-F8 -118°; C1-C2-C9-C10 -148° | 0.024 |
| 3 | C1-C2-C3-O4 133°; C2-C3-O4-C5 -65°; C3-O4-C5-C6 178°; C5-C6-C7-F8 118°; C1-C2-C9-C10 -28° | 0.029 |
| 4 | C1-C2-C3-O4 -130°; C2-C3-O4-C5 -174°; C3-O4-C5-C6 151°; C5-C6-C7-F8 -123°; C1-C2-C9-C10 -153° | 0.043 |

C=C(CO/C=C/CF)c1ccccc1:

| conformer | shape | energy above the lowest (eV) |
| --- | --- | --- |
| 1 | C1-C2-C3-O4 126°; C2-C3-O4-C5 175°; C3-O4-C5-C6 2°; C5-C6-C7-F8 110°; C1-C2-C9-C10 151° | 0.000 |
| 2 | C1-C2-C3-O4 102°; C2-C3-O4-C5 179°; C3-O4-C5-C6 -1°; C5-C6-C7-F8 -112°; C1-C2-C9-C10 29° | 0.007 |
| 3 | C1-C2-C3-O4 -3°; C2-C3-O4-C5 180°; C3-O4-C5-C6 -2°; C5-C6-C7-F8 -113°; C1-C2-C9-C10 -43° | 0.008 |
| 4 | C1-C2-C3-O4 140°; C2-C3-O4-C5 -69°; C3-O4-C5-C6 -3°; C5-C6-C7-F8 -112°; C1-C2-C9-C10 143° | 0.011 |